Computed deprotonation enthalpies (isolated molecules, 298.15 K, ±1.8 kJ/mol)

**dimethylamine, CNC**

{"ion_formed": "C[N-]C", "atom": "N", "deprotonation_enthalpy_kj_per_mol": 1652.4}

**CNCC(=O)OC**

{"ion_formed": "CN[CH-]C(=O)OC", "atom": "C", "deprotonation_enthalpy_kj_per_mol": 1553.4}
{"ion_formed": "C[N-]CC(=O)OC", "atom": "N", "deprotonation_enthalpy_kj_per_mol": 1614.0}

**CNCC(C)C**

{"ion_formed": "C[N-]CC(C)C", "atom": "N", "deprotonation_enthalpy_kj_per_mol": 1632.6}

**CNCC(F)(F)F**

{"ion_formed": "C[N-]CC(F)(F)F", "atom": "N", "deprotonation_enthalpy_kj_per_mol": 1589.9}

**CNCC=O**

{"ion_formed": "CN[CH-]C=O", "atom": "C", "deprotonation_enthalpy_kj_per_mol": 1514.1}
{"ion_formed": "C[N-]CC=O", "atom": "N", "deprotonation_enthalpy_kj_per_mol": 1587.2}

**CNCN**

{"ion_formed": "C[N-]CN", "atom": "N", "deprotonation_enthalpy_kj_per_mol": 1625.1}
{"ion_formed": "CNC[NH-]", "atom": "N", "deprotonation_enthalpy_kj_per_mol": 1637.9}

**CNCNC(C)=O**

{"ion_formed": "CNC[N-]C(C)=O", "atom": "N", "deprotonation_enthalpy_kj_per_mol": 1497.8}
{"ion_formed": "[CH2-]C(=O)NCNC", "atom": "C", "deprotonation_enthalpy_kj_per_mol": 1562.6}
{"ion_formed": "C[N-]CNC(C)=O", "atom": "N", "deprotonation_enthalpy_kj_per_mol": 1582.7}